## Bond strengths of CC(=O)N(C)CC1CCC1, calculated (gas phase, 298.15 K, ±0.02 eV)

bond  radicals formed                             bond dissociation enthalpy (eV)
C-C   [CH2]N(C)C(C)=O + [CH]1CCC1                 3.565
C-C   methyl radical, [CH3] + CN([C]=O)CC1CCC1    3.717
C-N   CC(=O)[N]CC1CCC1 + methyl radical, [CH3]    3.817
C-N   C[N]C(C)=O + [CH2]C1CCC1                    3.848
C-N   acetyl radical, C[C]=O + C[N]CC1CCC1        3.902
C-H   [CH2]N(CC1CCC1)C(C)=O + hydrogen atom, [H]  3.962
C-H   CC(=O)N(C)[CH]C1CCC1 + hydrogen atom, [H]   4.082
C-H   CC(=O)N(C)C[C]1CCC1 + hydrogen atom, [H]    4.267
C-H   [CH2]C(=O)N(C)CC1CCC1 + hydrogen atom, [H]  4.282
C-H   CC(=O)N(C)CC1C[CH]C1 + hydrogen atom, [H]   4.334
C-H   CC(=O)N(C)CC1[CH]CC1 + hydrogen atom, [H]   4.352